Tautomeric equilibria, computed (gas phase, 298.15 K, ±2 kJ/mol)

tautomer A: tautomer B, ΔH (A to B) (kJ/mol), ΔG (A to B) (kJ/mol)
CN(C)c1nc(Cc2ccccc2)c[nH]1: CN(C)c1ncc(Cc2ccccc2)[nH]1, 2.3, 2.7
CN(C)c1nc(Cl)c[nH]1: CN(C)c1ncc(Cl)[nH]1, 8.4, 8.3
CN(C)c1nc(S)c[nH]1: CN(C)c1ncc(S)[nH]1, -3.4, -2.3
CN(C)c1nc(S)c[nH]1: CN(C)C1=NCC(=S)N1, -7.6, -5.5
CN(C)c1nc(S)c[nH]1: CN(C)C1=NC(=S)CN1, -0.9, -1.2
CN(C)c1nc(S)c[nH]1: CN(C)C1=NCC(S)=N1, 11.5, 13.2
COC(=O)c1c[nH]c(Br)n1: COC(O)=C1C=NC(Br)=N1, 88.6, 89.9
COC(=O)c1c[nH]c(Br)n1: COC(=O)C1C=NC(Br)=N1, 85.3, 84.8
COC(=O)c1c[nH]c(Br)n1: COC(=O)c1cnc(Br)[nH]1, -10.7, -10.4
COC(=O)c1c[nH]c(C#N)n1: COC(O)=C1C=NC(C#N)=N1, 86.8, 88.2
COC(=O)c1c[nH]c(C#N)n1: COC(=O)C1C=NC(C#N)=N1, 97.1, 96.1
COC(=O)c1c[nH]c(C#N)n1: COC(=O)c1cnc(C#N)[nH]1, -9.5, -9.3
COC(=O)c1c[nH]c(C(=O)O)n1: COC(=O)C1=NC(C(=O)O)N=C1, 116.8, 114.4
COC(=O)c1c[nH]c(C(=O)O)n1: COC(=O)C1=NC(=C(O)O)N=C1, 93.8, 94.3
COC(=O)c1c[nH]c(C(=O)O)n1: COC(=O)C1C=NC(C(=O)O)=N1, 119.4, 117.9
COC(=O)c1c[nH]c(C(=O)O)n1: COC(=O)c1cnc(C(=O)O)[nH]1, -6.4, -6.5